Calculated positions (Å) and forces (eV/Å, ±0.009), a distorted molecule. Atoms in the order of the SMILES, hydrogens last

C#CCC[C@@H](Br)OC(F)(F)F

Energy above the relaxed shape: 0.184 eV

atom x y z Fx Fy Fz
C1 -1.264 0.061 2.602 -0.852 -0.166 0.793
C2 -0.234 0.323 2.050 0.462 -0.017 -0.243
C3 0.956 0.618 1.292 0.715 0.819 -1.751
C4 0.619 1.333 -0.092 -0.744 -1.229 1.588
C5 -0.240 0.422 -0.964 -0.065 1.241 0.433
Br6 -0.783 1.442 -2.536 -0.144 0.072 -0.108
O7 0.562 -0.650 -1.375 -0.243 0.144 0.118
C8 -0.104 -1.804 -1.506 0.271 -1.066 0.443
F9 0.750 -2.714 -1.909 0.490 -0.258 -0.511
F10 -0.575 -2.240 -0.335 -0.387 0.239 0.245
F11 -1.114 -1.762 -2.352 -0.276 0.248 -0.183
H12 -2.117 -0.151 3.214 0.190 0.044 -0.307
H13 1.518 -0.268 1.004 -0.062 -0.292 0.413
H14 1.651 1.282 1.824 -0.323 -0.230 0.043
H15 1.517 1.584 -0.603 0.714 0.098 -0.431
H16 0.095 2.233 0.167 -0.426 0.437 -0.243
H17 -1.182 0.127 -0.463 0.679 -0.085 -0.300